Conformers, computed (isolated molecules, atoms numbered as in the SMILES, hydrogens last, from a machine-learned potential, ±0.1 kcal/mol)

C[C@@H]1CC[C@@H](C=O)[C@@H]1S(N)(=O)=O:

{"conformer": "1", "shape": "C4-C5-C6-O7 116°; C5-C8-S9-N10 54°; C8-S9-N10-H24 103°", "delta_e_kcal_per_mol": 0.00}
{"conformer": "2", "shape": "C4-C5-C6-O7 121°; C5-C8-S9-N10 169°; C8-S9-N10-H24 114°", "delta_e_kcal_per_mol": 0.51}
{"conformer": "3", "shape": "C4-C5-C6-O7 138°; C5-C8-S9-N10 97°; C8-S9-N10-H24 161°; hydrogen bond N10-H···O7 2.19 Å", "delta_e_kcal_per_mol": 1.56}
{"conformer": "4", "shape": "C4-C5-C6-O7 -2°; C5-C8-S9-N10 -66°; C8-S9-N10-H24 122°", "delta_e_kcal_per_mol": 1.77}
{"conformer": "5", "shape": "C4-C5-C6-O7 -108°; C5-C8-S9-N10 -49°; C8-S9-N10-H24 115°", "delta_e_kcal_per_mol": 2.48}

C[C@@H]1CC[C@@H](C=O)[C@H]1S(N)(=O)=O:

{"conformer": "1", "shape": "C4-C5-C6-O7 22°; C5-C8-S9-N10 59°; C8-S9-N10-H24 -93°; hydrogen bond N10-H···O7 2.30 Å", "delta_e_kcal_per_mol": 0.00}
{"conformer": "2", "shape": "C4-C5-C6-O7 -138°; C5-C8-S9-N10 -55°; C8-S9-N10-H24 -139°; hydrogen bond N10-H···O7 2.29 Å", "delta_e_kcal_per_mol": 0.44}
{"conformer": "3", "shape": "C4-C5-C6-O7 162°; C5-C8-S9-N10 -92°; C8-S9-N10-H24 54°; hydrogen bond N10-H···O7 2.03 Å", "delta_e_kcal_per_mol": 1.03}
{"conformer": "4", "shape": "C4-C5-C6-O7 15°; C5-C8-S9-N10 51°; C8-S9-N10-H24 139°", "delta_e_kcal_per_mol": 1.90}
{"conformer": "5", "shape": "C4-C5-C6-O7 5°; C5-C8-S9-N10 -164°; C8-S9-N10-H24 -119°", "delta_e_kcal_per_mol": 2.13}